Computed isomers (isolated molecules, 298.15 K)

C14H16O3 (±0.7 kcal/mol):

isomer,enthalpy above the lowest of these (kcal/mol)
Cc1ccc(C[C@@H](O)[C@H](O)c2ccco2)cc1,0.0
C=CO[C@@H](/C=C/c1ccc(C)cc1)C(=O)OC,15.6

C9H22Si2 (±0.2 kcal/mol):

isomer,enthalpy above the lowest of these (kcal/mol)
C[Si](C)(C)[C@@H]1C[C@@H]1[Si](C)(C)C,4.2
C[Si](C)(C)[C@@H]1C[C@H]1[Si](C)(C)C,0.0

C9H20OSSi (±0.5 kcal/mol):

isomer,enthalpy above the lowest of these (kcal/mol)
CC(C)CC(=O)SC[Si](C)(C)C,13.6
C[Si](C)(C)O[C@@H]1CCCSCC1,0.0
C[Si](C)(C)[C@@H]1C[C@H](CO)CCS1,22.8
C[S@@](=O)[C@H]1CC[C@@H]([Si](C)(C)C)C1,38.0

C10H17NS (±0.2 kcal/mol):

isomer,enthalpy above the lowest of these (kcal/mol)
C1C[C@@H]2CNC[C@@H]3SCC[C@@]23C1,4.0
C1C[C@@H]2CNC[C@@H]3SCC[C@]23C1,3.6
C1C[C@@H]2CNC[C@H]3SCC[C@]23C1,26.7
C1C[C@@H]2CNC[C@H]3SCC[C@@]23C1,0.0

C13H14N4 (±0.3 kcal/mol):

isomer,enthalpy above the lowest of these (kcal/mol)
C(=N\[C@@]12CCC[C@@H]1N2)/c1cccc2nc[nH]c12,0.0
C(=N/[C@@]12CCC[C@@H]1N2)/c1cccc2nc[nH]c12,7.7

C10H19OP (±0.2 kcal/mol):

isomer,enthalpy above the lowest of these (kcal/mol)
C=C[C@@H](OC/C=C\CC)P(C)C,1.6
C=C[C@@H](OC/C=C/CC)P(C)C,0.0

C7H7NO4S (±0.6 kcal/mol):

isomer,enthalpy above the lowest of these (kcal/mol)
COC(=O)c1csc(C(=O)OC)n1,2.8
CC(=O)Oc1csc(OC(C)=O)n1,0.0
CS(=O)(=O)c1ccccc1[N+](=O)[O-],80.3
NS(=O)(=O)c1cccc(OC=O)c1,10.6
CS(=O)(=O)c1cccc(C(=O)O)n1,3.2

C6H8F3NOS (±0.2 kcal/mol):

isomer,enthalpy above the lowest of these (kcal/mol)
O=C[C@@H]1CCN[C@H]1SC(F)(F)F,0.0
O=C[C@@H]1CCN[C@@H]1SC(F)(F)F,0.3